# Reaction enthalpies from bond strengths, computed (isolated molecules, 298.15 K, bond dissociation enthalpies in kJ/mol, machine-learned potential, ±2 kJ/mol)

CC(=O)Nc1ccc(CO)s1 + chlorine (ClCl) -> hydrogen chloride (Cl) + CC(=O)Nc1cc(Cl)c(CO)s1; broken H-C in CC(=O)Nc1ccc(CO)s1 482.4, Cl-Cl in chlorine (ClCl) 242.0; formed H-Cl in hydrogen chloride (Cl) 431.1, C-Cl in CC(=O)Nc1cc(Cl)c(CO)s1 412.6; ΔH 724.4 - 843.7 = -119.3 kJ/mol

CCCC(C#N)c1ccc(F)cc1 + water (O) -> methanol (CO) + CCC(C#N)c1ccc(F)cc1; broken C-C in CCCC(C#N)c1ccc(F)cc1 376.8, O-H in water (O) 496.4; formed C-O in methanol (CO) 384.1, C-H in CCC(C#N)c1ccc(F)cc1 426.9; ΔH 873.2 - 811.0 = 62.2 kJ/mol